Vibrations of C(=C/[C@H]1CN[C@H]2OCCC[C@H]12)/c1ccccn1, C14H18N2O, computed (isolated molecules, harmonic)

Vibrational wavenumbers, cm⁻¹: 21, 33, 58, 84, 99, 110, 135, 202, 245, 264, 296, 356, 393, 408, 434, 456, 485, 528, 537, 571, 582, 604, 634, 714, 747, 753, 777, 818, 827, 839, 877, 904, 907, 923, 965, 983, 994, 1005, 1010, 1012, 1016, 1059, 1060, 1069, 1089, 1118, 1125, 1133, 1142, 1150, 1167, 1180, 1198, 1228, 1236, 1244, 1270, 1273, 1283, 1292, 1309, 1332, 1341, 1346, 1364, 1374, 1391, 1395, 1412, 1425, 1446, 1463, 1478, 1488, 1509, 1512, 1525, 1529, 1610, 1635, 1695, 2932, 2997, 3013, 3015, 3045, 3054, 3081, 3086, 3097, 3105, 3107, 3123, 3157, 3166, 3187, 3201, 3213, 3589
Zero-point energy: 189.7 kcal/mol
Entropy at 298.15 K (vibrations below 60 cm^-1 counted as 60): 508.0 J/(mol K)
Rotational constants (GHz): 0.977, 0.251, 0.227